Bond strengths (calculated, gas phase, 298.15 K, machine-learned potential, ±0.5 kcal/mol)

[N-]=[N+]=NC(=O)CCO:

| bond | radicals formed | bond dissociation enthalpy (kcal/mol) |
| --- | --- | --- |
| O-H | [N-]=[N+]=NC(=O)CC[O] + hydrogen atom, [H] | 107.5 |
| C-O | [CH2]CC(=O)N=[N+]=[N-] + hydroxyl radical, [OH] | 95.9 |
| C-H | [N-]=[N+]=NC(=O)C[CH]O + hydrogen atom, [H] | 95.1 |
| C-H | [N-]=[N+]=NC(=O)[CH]CO + hydrogen atom, [H] | 95.0 |
| C-C | [N-]=[N+]=N[C]=O + [CH2]CO | 92.2 |
| C-C | [CH2]C(=O)N=[N+]=[N-] + [CH2]O | 84.1 |
| C-N | [N]=[N+]=[N-] + O=[C]CCO | 79.2 |

ClCCCc1ccc(Cl)cc1:

| bond | radicals formed | bond dissociation enthalpy (kcal/mol) |
| --- | --- | --- |
| C-H | ClCCCc1c[c]c(Cl)cc1 + hydrogen atom, [H] | 114.3 |
| C-H | ClCCCc1[c]cc(Cl)cc1 + hydrogen atom, [H] | 112.6 |
| C-C | [CH2]CCCl + Clc1cc[c]cc1 | 104.6 |
| C-H | ClC[CH]Cc1ccc(Cl)cc1 + hydrogen atom, [H] | 98.6 |
| C-H | Cl[CH]CCc1ccc(Cl)cc1 + hydrogen atom, [H] | 98.0 |
| C-Cl | ClCCCc1cc[c]cc1 + chlorine atom, [Cl] | 97.1 |
| C-C | [CH2]Cl + [CH2]Cc1ccc(Cl)cc1 | 90.0 |
| C-H | ClCC[CH]c1ccc(Cl)cc1 + hydrogen atom, [H] | 88.8 |
| C-Cl | chlorine atom, [Cl] + [CH2]CCc1ccc(Cl)cc1 | 85.9 |
| C-C | [CH2]CCl + [CH2]c1ccc(Cl)cc1 | 77.9 |

OCc1cccc2cc(Cl)[nH]c12:

| bond | radicals formed | bond dissociation enthalpy (kcal/mol) |
| --- | --- | --- |
| C-H | OCc1cccc2[c]c(Cl)[nH]c12 + hydrogen atom, [H] | 121.1 |
| C-H | OCc1cc[c]c2cc(Cl)[nH]c12 + hydrogen atom, [H] | 113.4 |
| C-H | OCc1[c]ccc2cc(Cl)[nH]c12 + hydrogen atom, [H] | 113.2 |
| C-H | OCc1c[c]cc2cc(Cl)[nH]c12 + hydrogen atom, [H] | 113.1 |
| O-H | [O]Cc1cccc2cc(Cl)[nH]c12 + hydrogen atom, [H] | 105.3 |
| C-C | [CH2]O + Clc1cc2ccc[c]c2[nH]1 | 103.1 |
| C-Cl | OCc1cccc2c[c][nH]c12 + chlorine atom, [Cl] | 101.4 |
| N-H | OCc1cccc2c1[N]C(Cl)=C2 + hydrogen atom, [H] | 91.6 |
| C-H | O[CH]c1cccc2cc(Cl)[nH]c12 + hydrogen atom, [H] | 83.4 |
| C-O | hydroxyl radical, [OH] + [CH2]c1cccc2cc(Cl)[nH]c12 | 83.0 |

C=CSC(C=C)C(N)=O:

| bond | radicals formed | bond dissociation enthalpy (kcal/mol) |
| --- | --- | --- |
| N-H | C=CSC(C=C)C([NH])=O + hydrogen atom, [H] | 112.2 |
| C-H | [CH]=CC(SC=C)C(N)=O + hydrogen atom, [H] | 111.7 |
| C-H | [CH]=CSC(C=C)C(N)=O + hydrogen atom, [H] | 111.3 |
| C-H | C=[C]C(SC=C)C(N)=O + hydrogen atom, [H] | 108.8 |
| C-H | C=[C]SC(C=C)C(N)=O + hydrogen atom, [H] | 104.3 |
| C-N | C=CSC([C]=O)C=C + amino radical, [NH2] | 99.6 |
| C-C | C=CS[CH]C(N)=O + vinyl radical, [CH]=C | 88.0 |
| C-S | vinyl radical, [CH]=C + C=CC([S])C(N)=O | 85.6 |
| C-H | C=CS[C](C=C)C(N)=O + hydrogen atom, [H] | 78.1 |
| C-C | C=C[CH]SC=C + N[C]=O | 67.7 |
| C-S | C=C[S] + C=C[CH]C(N)=O | 49.0 |